Heats of reaction (computed, isolated molecules, 298.15 K, from a machine-learned potential, ±3 kJ/mol):

reaction	type	ΔH (kJ/mol)	Gibbs energy of reaction (kJ/mol)
COC(NC(=O)c1ccccc1)C1CC1 + hydrogen ([H][H]) = CCCC(NC(=O)c1ccccc1)OC	opening of the three-membered ring with hydrogen	-151	-119
COC(NC(=O)c1ccccc1)C1CC1 + chlorine (ClCl) = COC(NC(=O)c1ccccc1Cl)C1CC1 + hydrogen chloride (Cl)	chlorination of the aromatic ring	-111	-108
COC(NC(=O)c1ccccc1)C1CC1 + water (O) = COC(N)C1CC1 + benzoic acid (O=C(O)c1ccccc1)	hydrolysis of the C(=O)-N bond	23	16
COC(NC(=O)c1ccccc1)C1CC1 + hydrogen ([H][H]) = COC(NC(=O)c1ccccc1)C(C)C	opening of the three-membered ring with hydrogen	-158	-126
COC(NC(=O)c1ccccc1)C1CC1 + nitric acid (O[N+](=O)[O-]) = COC(NC(=O)c1ccccc1[N+](=O)[O-])C1CC1 + water (O)	nitration of the aromatic ring with nitric acid	-104	-97
COC(NC(=O)c1ccccc1)C1CC1 + chlorine (ClCl) = O=C(NC(OCCl)C1CC1)c1ccccc1 + hydrogen chloride (Cl)	chlorination of a saturated carbon	-131	-128
COC(NC(=O)c1ccccc1)C1CC1 + nitric acid (O[N+](=O)[O-]) = COC(NC(=O)c1cccc([N+](=O)[O-])c1)C1CC1 + water (O)	nitration of the aromatic ring with nitric acid	-125	-118
COC(NC(=O)c1ccccc1)C1CC1 + methane (C) = methylcyclopropane (CC1CC1) + COCNC(=O)c1ccccc1	exchange of groups with methane	33	22
OC1CCN(S)CC1 + chlorine (ClCl) = OC1CCN(S)C(Cl)C1 + hydrogen chloride (Cl)	chlorination of a saturated carbon	-146	-142
OC1CCN(S)CC1 + chlorine (ClCl) = OC1(Cl)CCN(S)CC1 + hydrogen chloride (Cl)	chlorination of a saturated carbon	-149	-146
OC1CCN(S)CC1 = SN1CC=CCC1 + water (O)	loss of water	46	-2
OC1CCN(S)CC1 = O=C1CCN(S)CC1 + hydrogen ([H][H])	loss of hydrogen from the alcohol	65	27
N#Cc1cc(C(=O)O)oc1C1CC1 + chlorine (ClCl) = N#Cc1c(C2CC2)oc(C(=O)O)c1Cl + hydrogen chloride (Cl)	chlorination of the aromatic ring	-98	-96
N#Cc1cc(C(=O)O)oc1C1CC1 + water (O) = NC(=O)c1cc(C(=O)O)oc1C1CC1	addition of water to the C≡N bond	-75	-27
N#Cc1cc(C(=O)O)oc1C1CC1 + methane (C) = Cc1cc(C#N)c(C2CC2)o1 + formic acid (O=CO)	exchange of groups with methane	22	13
N#Cc1cc(C(=O)O)oc1C1CC1 + chlorine (ClCl) = N#Cc1cc(C(=O)O)oc1C1CC1Cl + hydrogen chloride (Cl)	chlorination of a saturated carbon	-116	-114
N#Cc1cc(C(=O)O)oc1C1CC1 + methanol (CO) = COC(=O)c1cc(C#N)c(C2CC2)o1 + water (O)	esterification with methanol	-22	-17
N#Cc1cc(C(=O)O)oc1C1CC1 + nitric acid (O[N+](=O)[O-]) = N#Cc1c(C2CC2)oc(C(=O)O)c1[N+](=O)[O-] + water (O)	nitration of the aromatic ring with nitric acid	-76	-67
N#Cc1cc(C(=O)O)oc1C1CC1 + hydrogen ([H][H]) = CCCc1oc(C(=O)O)cc1C#N	opening of the three-membered ring with hydrogen	-153	-121
N#Cc1cc(C(=O)O)oc1C1CC1 + methylamine (CN) = CNC(=O)c1cc(C#N)c(C2CC2)o1 + water (O)	condensation of the acid with methylamine	-38	-36
Sc1ccc(-c2ccco2)o1 + nitric acid (O[N+](=O)[O-]) = O=[N+]([O-])c1cc(-c2ccco2)oc1S + water (O)	nitration of the aromatic ring with nitric acid	-125	-117
Sc1ccc(-c2ccco2)o1 + chlorine (ClCl) = Sc1cc(Cl)c(-c2ccco2)o1 + hydrogen chloride (Cl)	chlorination of the aromatic ring	-112	-110
Sc1ccc(-c2ccco2)o1 + chlorine (ClCl) = Sc1oc(-c2ccco2)cc1Cl + hydrogen chloride (Cl)	chlorination of the aromatic ring	-116	-115
Sc1ccc(-c2ccco2)o1 + nitric acid (O[N+](=O)[O-]) = O=[N+]([O-])c1cc(S)oc1-c1ccco1 + water (O)	nitration of the aromatic ring with nitric acid	-113	-106
CN(C)CC=NCN(C)C + methane (C) = CC=NCN(C)C + trimethylamine (CN(C)C)	exchange of groups with methane	14	7
CN(C)CC=NCN(C)C + methane (C) = C=NCN(C)C + CCN(C)C	exchange of groups with methane	36	26
CN(C)CC=NCN(C)C + chlorine (ClCl) = CN(C)CN=CCN(C)CCl + hydrogen chloride (Cl)	chlorination of a saturated carbon	-131	-126
CN(C)CC=NCN(C)C + chlorine (ClCl) = CN(C)CC=NCN(C)CCl + hydrogen chloride (Cl)	chlorination of a saturated carbon	-144	-140
CN(C)CC=NCN(C)C + hydrogen ([H][H]) = CN(C)CCNCN(C)C	hydrogenation of the C=N bond	-89	-49
CP(C)CC(=O)C(=O)CCCl + water (O) = CP(C)CC(=O)C(=O)CCO + hydrogen chloride (Cl)	exchange of chlorine for hydroxyl	14	16
CP(C)CC(=O)C(=O)CCCl + hydroxylamine (NO) = CP(C)CC(=NO)C(=O)CCCl + water (O)	oxime formation	-65	-56
CP(C)CC(=O)C(=O)CCCl + hydrogen cyanide (C#N) = CP(C)CC(=O)C(O)(C#N)CCCl	addition of hydrogen cyanide to the carbonyl group	-50	-3
CP(C)CC(=O)C(=O)CCCl + methylamine (CN) = CN=C(CCCl)C(=O)CP(C)C + water (O)	imine formation with methylamine	-19	-16
CP(C)CC(=O)C(=O)CCCl + water (O) = CP(C)CC(O)(O)C(=O)CCCl	hydration of the carbonyl group	-32	14
CP(C)CC(=O)C(=O)CCCl + hydrogen ([H][H]) = CP(C)CC(O)C(=O)CCCl	hydrogenation of the C=O bond	-77	-40
CP(C)CC(=O)C(=O)CCCl + hydrogen ([H][H]) = CP(C)CC(=O)C(O)CCCl	hydrogenation of the C=O bond	-84	-47
CP(C)CC(=O)C(=O)CCCl + chlorine (ClCl) = CP(C)CC(=O)C(=O)C(Cl)CCl + hydrogen chloride (Cl)	chlorination of a saturated carbon	-109	-108
CN(C)c1cnc(-c2ccccc2)nc1 + chlorine (ClCl) = CN(C)c1cnc(-c2cccc(Cl)c2)nc1 + hydrogen chloride (Cl)	chlorination of the aromatic ring	-125	-122
CN(C)c1cnc(-c2ccccc2)nc1 + chlorine (ClCl) = CN(C)c1cnc(-c2ccccc2Cl)nc1 + hydrogen chloride (Cl)	chlorination of the aromatic ring	-103	-100
CN(C)c1cnc(-c2ccccc2)nc1 + nitric acid (O[N+](=O)[O-]) = CN(C)c1cnc(-c2cccc([N+](=O)[O-])c2)nc1 + water (O)	nitration of the aromatic ring with nitric acid	-131	-125
CN(C)c1cnc(-c2ccccc2)nc1 + chlorine (ClCl) = CN(CCl)c1cnc(-c2ccccc2)nc1 + hydrogen chloride (Cl)	chlorination of a saturated carbon	-135	-132
CN(C)c1cnc(-c2ccccc2)nc1 + nitric acid (O[N+](=O)[O-]) = CN(C)c1cnc(-c2ccc([N+](=O)[O-])cc2)nc1 + water (O)	nitration of the aromatic ring with nitric acid	-132	-126
CC(=O)NCOC(=O)C(C)O + chlorine (ClCl) = CC(=O)NCOC(=O)C(C)(O)Cl + hydrogen chloride (Cl)	chlorination of a saturated carbon	-134	-129
CC(=O)NCOC(=O)C(C)O = CC(=O)NCOC(=O)C(C)=O + hydrogen ([H][H])	loss of hydrogen from the alcohol	95	57
CC(=O)NCOC(=O)C(C)O + chlorine (ClCl) = CC(=O)NCOC(=O)C(O)CCl + hydrogen chloride (Cl)	chlorination of a saturated carbon	-118	-114
CC(=O)NCOC(=O)C(C)O + water (O) = acetic acid (CC(=O)O) + CC(O)C(=O)OCN	hydrolysis of the C(=O)-N bond	11	5
CC(=O)NCOC(=O)C(C)O = C=CC(=O)OCNC(C)=O + water (O)	loss of water	49	2
CC(=O)NCOC(=O)C(C)O + methane (C) = ethane (CC) + CC(O)C(=O)OCNC=O	exchange of groups with methane	40	39
CC(=O)NCOC(=O)C(C)O + water (O) = CC(=O)NCO + lactic acid (CC(O)C(=O)O)	hydrolysis of the C(=O)-O bond	12	5
CC(=O)NCOC(=O)C(C)O + methane (C) = ethane (CC) + CC(=O)NCOC(=O)CO	exchange of groups with methane	27	21